Bond lengths and angles (calculated, isolated molecules, atoms numbered as in the SMILES, hydrogens last)

CN(C)C(=N)CS:

bond: length (Å)
C1-N2: 1.451
N2-C3: 1.452
N2-C4: 1.383
C4=N5: 1.277
C4-C6: 1.523
C6-S7: 1.804

angle: value (degrees)
C1-N2-C3: 113.8
C1-N2-C4: 119.7
C3-N2-C4: 115.7
N2-C4-N5: 120.1
N2-C4-C6: 114.5
N5-C4-C6: 125.4
C4-C6-S7: 115.3

C/C(=C/P(C)C)Oc1ccccc1:

bond: length (Å)
C1-C2: 1.494
C2=C3: 1.336
C3-P4: 1.815
P4-C5: 1.839
P4-C6: 1.838
C2-O7: 1.387
O7-C8: 1.373
C8:C9: 1.390
C9:C10: 1.392
C10:C11: 1.389
C11:C12: 1.392
C12:C13: 1.388
C13:C8: 1.391

angle: value (degrees)
C1-C2-C3: 126.2
C1-C2-O7: 115.2
C3-C2-O7: 118.3
C2-C3-P4: 125.2
C3-P4-C5: 97.6
C3-P4-C6: 101.7
C5-P4-C6: 98.9
C2-O7-C8: 118.0
O7-C8-C9: 122.6
O7-C8-C13: 116.6
C9-C8-C13: 120.7
C8-C9-C10: 119.2
C9-C10-C11: 120.6
C10-C11-C12: 119.4